# Computed deprotonation enthalpies (isolated molecules, 298.15 K, ±2 kJ/mol)

## CCCOOC(C)=O

ion formed: atom, deprotonation enthalpy (kJ/mol)
- [CH2-]C(=O)OOCCC: C, 1532.9

## COC(=O)COOC(C)=O

- [CH2-]C(=O)OOCC(=O)OC: C, 1521.0

## COCCOOC(C)=O

- [CH2-]C(=O)OOCCOC: C, 1526.6